Conformers of CN(C)[C@H]1C[C@H]2C[C@@](P(C)C)(C(C)(C)C)C[C@H]21 (computed, gas phase, atoms numbered as in the SMILES, hydrogens last, ±0.1 kcal/mol):

conformer: shape, energy above the lowest (kcal/mol)
1: C1-N2-C4-C5 -173°; C7-C8-P9-C10 -138°; C7-C8-C12-C13 68°, 0.00
2: C1-N2-C4-C5 -173°; C7-C8-P9-C10 -59°; C7-C8-C12-C13 172°, 0.57
3: C1-N2-C4-C5 66°; C7-C8-P9-C10 43°; C7-C8-C12-C13 172°, 0.58
4: C1-N2-C4-C5 63°; C7-C8-P9-C10 -74°; C7-C8-C12-C13 -73°, 1.96